Computed conformers of C1CC[C@@H]2[C@@H]3CC[C@@H]3[C@@H]2SC1 (isolated molecules, atoms numbered as in the SMILES, hydrogens last, ±0.4 kJ/mol):

{"conformer": "1", "shape": "differs in other angles", "relative_energy_kj_per_mol": 0.0}
{"conformer": "2", "shape": "differs in other angles", "relative_energy_kj_per_mol": 9.6}
{"conformer": "3", "shape": "differs in other angles", "relative_energy_kj_per_mol": 19.7}
{"conformer": "4", "shape": "differs in other angles", "relative_energy_kj_per_mol": 24.0}